## Computed bond dissociation enthalpies of CC(=O)NCSCC(=O)O (gas phase, 298.15 K, from a machine-learned potential, ±2 kJ/mol)

| bond | radicals formed | bond dissociation enthalpy (kJ/mol) |
| --- | --- | --- |
| C-S | [CH2]NC(C)=O + O=C(O)C[S] | 293.8 |
| C-S | CC(=O)NC[S] + [CH2]C(=O)O | 294.7 |
| C-H | CC(=O)NCS[CH]C(=O)O + hydrogen atom, [H] | 350.0 |
| C-C | [CH2]SCNC(C)=O + O=[C]O | 354.7 |
| C-C | methyl radical, [CH3] + O=[C]NCSCC(=O)O | 371.8 |
| C-H | CC(=O)N[CH]SCC(=O)O + hydrogen atom, [H] | 372.4 |
| C-N | CC([NH])=O + [CH2]SCC(=O)O | 377.7 |
| C-N | acetyl radical, C[C]=O + [NH]CSCC(=O)O | 404.2 |
| C-H | [CH2]C(=O)NCSCC(=O)O + hydrogen atom, [H] | 412.5 |
| N-H | CC(=O)[N]CSCC(=O)O + hydrogen atom, [H] | 452.8 |
| C-O | CC(=O)NCSC[C]=O + hydroxyl radical, [OH] | 454.5 |
| O-H | CC(=O)NCSCC([O])=O + hydrogen atom, [H] | 458.1 |